# Calculated bond dissociation enthalpy by substituent (gas phase, 298.15 K, ±0.02 eV)

substituent: molecule | product | bond dissociation enthalpy (eV)
dimethylamino: CN(C)c1cnc(N(C)C)cn1 | CN(C)c1[c]nc(N(C)C)cn1 + [H] | 4.510
H: CN(C)c1cnccn1 | CN(C)c1cnc[c]n1 + [H] | 4.630
methylsulfonyl: CN(C)c1cnc(S(C)(=O)=O)cn1 | CN(C)c1cnc(S(C)(=O)=O)[c]n1 + [H] | 4.746
amino: CN(C)c1cnc(N)cn1 | CN(C)c1cnc(N)[c]n1 + [H] | 4.576
cyclopropyl: CN(C)c1cnc(C2CC2)cn1 | CN(C)c1cnc(C2CC2)[c]n1 + [H] | 4.619
formyl: CN(C)c1cnc(C=O)cn1 | CN(C)c1cnc(C=O)[c]n1 + [H] | 4.698
tert-butyl: CN(C)c1cnc(C(C)(C)C)cn1 | CN(C)c1cnc(C(C)(C)C)[c]n1 + [H] | 4.580
acetyl: CC(=O)c1cnc(N(C)C)cn1 | CC(=O)c1[c]nc(N(C)C)cn1 + [H] | 4.699
bromo: CN(C)c1cnc(Br)cn1 | CN(C)c1cnc(Br)[c]n1 + [H] | 4.686
carboxy: CN(C)c1cnc(C(=O)O)cn1 | CN(C)c1cnc(C(=O)O)[c]n1 + [H] | 4.734
hydroxymethyl: CN(C)c1cnc(CO)cn1 | CN(C)c1cnc(CO)[c]n1 + [H] | 4.612
nitro: CN(C)c1cnc([N+](=O)[O-])cn1 | CN(C)c1cnc([N+](=O)[O-])[c]n1 + [H] | 4.714
isopropyl: CC(C)c1cnc(N(C)C)cn1 | CC(C)c1[c]nc(N(C)C)cn1 + [H] | 4.620
trifluoromethyl: CN(C)c1cnc(C(F)(F)F)cn1 | CN(C)c1cnc(C(F)(F)F)[c]n1 + [H] | 4.677
methoxycarbonyl: COC(=O)c1cnc(N(C)C)cn1 | COC(=O)c1[c]nc(N(C)C)cn1 + [H] | 4.698
mercapto: CN(C)c1cnc(S)cn1 | CN(C)c1cnc(S)[c]n1 + [H] | 4.630
acetamido: CC(=O)Nc1cnc(N(C)C)cn1 | CC(=O)Nc1[c]nc(N(C)C)cn1 + [H] | 4.713
phenyl: CN(C)c1cnc(-c2ccccc2)cn1 | CN(C)c1cnc(-c2ccccc2)[c]n1 + [H] | 4.552
benzyl: CN(C)c1cnc(Cc2ccccc2)cn1 | CN(C)c1cnc(Cc2ccccc2)[c]n1 + [H] | 4.618
carbamoyl: CN(C)c1cnc(C(N)=O)cn1 | CN(C)c1cnc(C(N)=O)[c]n1 + [H] | 4.730
chloro: CN(C)c1cnc(Cl)cn1 | CN(C)c1cnc(Cl)[c]n1 + [H] | 4.683
methoxy: COc1cnc(N(C)C)cn1 | COc1[c]nc(N(C)C)cn1 + [H] | 4.644
methyl: Cc1cnc(N(C)C)cn1 | Cc1[c]nc(N(C)C)cn1 + [H] | 4.615
aminomethyl: CN(C)c1cnc(CN)cn1 | CN(C)c1cnc(CN)[c]n1 + [H] | 4.624
ethyl: CCc1cnc(N(C)C)cn1 | CCc1[c]nc(N(C)C)cn1 + [H] | 4.617
cyano: CN(C)c1cnc(C#N)cn1 | CN(C)c1cnc(C#N)[c]n1 + [H] | 4.677
acetoxy: CC(=O)Oc1cnc(N(C)C)cn1 | CC(=O)Oc1[c]nc(N(C)C)cn1 + [H] | 4.667
fluoro: CN(C)c1cnc(F)cn1 | CN(C)c1cnc(F)[c]n1 + [H] | 4.671
methylthio: CSc1cnc(N(C)C)cn1 | CSc1[c]nc(N(C)C)cn1 + [H] | 4.621
ethynyl: C#Cc1cnc(N(C)C)cn1 | C#Cc1[c]nc(N(C)C)cn1 + [H] | 4.660
hydroxy: CN(C)c1cnc(O)cn1 | CN(C)c1cnc(O)[c]n1 + [H] | 4.661
vinyl: C=Cc1cnc(N(C)C)cn1 | C=Cc1[c]nc(N(C)C)cn1 + [H] | 4.608